## Calculated conformers of O=C(CC1CCCC1)c1nc2c([nH]1)CCCC2 (gas phase, atoms numbered as in the SMILES, hydrogens last, machine-learned potential, ±0.004 eV)

conformer,shape,relative energy (eV)
1,O1-C2-C3-C4 106°; C2-C3-C4-C5 -59°; O1-C2-C9-N10 178°,0.000
2,O1-C2-C3-C4 100°; C2-C3-C4-C5 -178°; O1-C2-C9-N10 178°,0.000
3,O1-C2-C3-C4 73°; C2-C3-C4-C5 -179°; O1-C2-C9-N10 -179°,0.002
4,O1-C2-C3-C4 -17°; C2-C3-C4-C5 -69°; O1-C2-C9-N10 178°,0.004
5,O1-C2-C3-C4 -9°; C2-C3-C4-C5 -68°; O1-C2-C9-N10 180°,0.004